**Enthalpies of isomers (computed, isolated molecules, 298.15 K)**

C13H13NO (±0.2 kcal/mol)

isomer: relative enthalpy (kcal/mol)
C=CCOC/C=C/c1ccc(C#N)cc1: 0.0
C=CCOC/C=C\c1ccc(C#N)cc1: 1.3

C4H10ClNO2 (±0.4 kcal/mol)

COC(N)(CCl)OC: 0.0
NCOCOCCCl: 3.9

C5H7FN2O2 (±0.2 kcal/mol)

NC(=O)[C@H]1C(=O)N[C@H]1CF: 0.0
NC(=O)[C@H]1C(=O)N[C@@H]1CF: 0.2

C4H8OS3 (±0.18 kcal/mol)

C[S@](=O)[C@H]1CSCS1: 0.0
C[S@](=O)[C@@H]1CSCS1: 1.3

C4H8BrClS (±0.3 kcal/mol)

SCC[C@H](Br)CCl: 0.0
S[C@H](Br)CCCCl: 2.1
CS[C@H](Br)CCCl: 2.1

C6H11ClO2 (±0.19 kcal/mol)

COC/C=C/[C@H](O)CCl: 0.0
COC/C=C\[C@H](O)CCl: 0.9

C14H15N3O5S (±0.3 kcal/mol)

O=C(OC1CC1)c1cc(C(=O)O[C@H]2N[C@@H]3CS[C@@H]3CO2)ncn1: 0.0
O=C(OC1CC1)c1cc(C(=O)O[C@H]2N[C@H]3CS[C@H]3CO2)ncn1: 0.1
O=C(OC1CC1)c1cc(C(=O)O[C@H]2N[C@@H]3CS[C@H]3CO2)ncn1: 8.4
O=C(OC1CC1)c1cc(C(=O)O[C@H]2N[C@H]3CS[C@@H]3CO2)ncn1: 10.6

C5H6O6 (±0.5 kcal/mol)

O=C(O)CC(C(=O)O)C(=O)O: 0.0
COC(=O)C(C(=O)O)C(=O)O: 13.9
O=C[C@H](O)C(=O)OCC(=O)O: 37.1
O=CCOC(=O)[C@H](O)C(=O)O: 38.5